# Effects of one substituent, calculated (gas phase, 298.15 K, ±0.6 kcal/mol)

## Bond dissociation enthalpy

substituent	molecule	product	bond dissociation enthalpy (kcal/mol)
acetamido	CC(=O)Nc1cnc(NC(C)=O)cn1	CC(=O)Nc1[c]nc(NC(C)=O)cn1 + [H]	109.7
tert-butyl	CC(=O)Nc1cnc(C(C)(C)C)cn1	CC(=O)Nc1[c]nc(C(C)(C)C)cn1 + [H]	108.2
benzyl	CC(=O)Nc1cnc(Cc2ccccc2)cn1	CC(=O)Nc1[c]nc(Cc2ccccc2)cn1 + [H]	108.7
hydroxymethyl	CC(=O)Nc1cnc(CO)cn1	CC(=O)Nc1[c]nc(CO)cn1 + [H]	109.5
acetyl	CC(=O)Nc1cnc(C(C)=O)cn1	CC(=O)Nc1[c]nc(C(C)=O)cn1 + [H]	109.1
ethyl	CCc1cnc(NC(C)=O)cn1	CCc1cnc(NC(C)=O)[c]n1 + [H]	108.5
amino	CC(=O)Nc1cnc(N)cn1	CC(=O)Nc1[c]nc(N)cn1 + [H]	109.4
formyl	CC(=O)Nc1cnc(C=O)cn1	CC(=O)Nc1[c]nc(C=O)cn1 + [H]	109.3
trifluoromethyl	CC(=O)Nc1cnc(C(F)(F)F)cn1	CC(=O)Nc1[c]nc(C(F)(F)F)cn1 + [H]	109.5
ethynyl	C#Cc1cnc(NC(C)=O)cn1	C#Cc1cnc(NC(C)=O)[c]n1 + [H]	108.8
methoxycarbonyl	COC(=O)c1cnc(NC(C)=O)cn1	COC(=O)c1cnc(NC(C)=O)[c]n1 + [H]	108.4
carboxy	CC(=O)Nc1cnc(C(=O)O)cn1	CC(=O)Nc1[c]nc(C(=O)O)cn1 + [H]	110.3
methylsulfonyl	CC(=O)Nc1cnc(S(C)(=O)=O)cn1	CC(=O)Nc1[c]nc(S(C)(=O)=O)cn1 + [H]	109.7
chloro	CC(=O)Nc1cnc(Cl)cn1	CC(=O)Nc1[c]nc(Cl)cn1 + [H]	109.8
fluoro	CC(=O)Nc1cnc(F)cn1	CC(=O)Nc1[c]nc(F)cn1 + [H]	110.4
carbamoyl	CC(=O)Nc1cnc(C(N)=O)cn1	CC(=O)Nc1[c]nc(C(N)=O)cn1 + [H]	109.5
aminomethyl	CC(=O)Nc1cnc(CN)cn1	CC(=O)Nc1[c]nc(CN)cn1 + [H]	108.7
bromo	CC(=O)Nc1cnc(Br)cn1	CC(=O)Nc1[c]nc(Br)cn1 + [H]	109.8
phenyl	CC(=O)Nc1cnc(-c2ccccc2)cn1	CC(=O)Nc1[c]nc(-c2ccccc2)cn1 + [H]	108.2
cyano	CC(=O)Nc1cnc(C#N)cn1	CC(=O)Nc1[c]nc(C#N)cn1 + [H]	109.3
acetoxy	CC(=O)Nc1cnc(OC(C)=O)cn1	CC(=O)Nc1[c]nc(OC(C)=O)cn1 + [H]	109.9
methylthio	CSc1cnc(NC(C)=O)cn1	CSc1cnc(NC(C)=O)[c]n1 + [H]	109.5
cyclopropyl	CC(=O)Nc1cnc(C2CC2)cn1	CC(=O)Nc1[c]nc(C2CC2)cn1 + [H]	108.7
isopropyl	CC(=O)Nc1cnc(C(C)C)cn1	CC(=O)Nc1[c]nc(C(C)C)cn1 + [H]	108.5
dimethylamino	CC(=O)Nc1cnc(N(C)C)cn1	CC(=O)Nc1[c]nc(N(C)C)cn1 + [H]	108.7
methoxy	COc1cnc(NC(C)=O)cn1	COc1cnc(NC(C)=O)[c]n1 + [H]	110.0
hydroxy	CC(=O)Nc1cnc(O)cn1	CC(=O)Nc1[c]nc(O)cn1 + [H]	110.3
nitro	CC(=O)Nc1cnc([N+](=O)[O-])cn1	CC(=O)Nc1[c]nc([N+](=O)[O-])cn1 + [H]	110.0
mercapto	CC(=O)Nc1cnc(S)cn1	CC(=O)Nc1[c]nc(S)cn1 + [H]	109.5
H	CC(=O)Nc1cnccn1	CC(=O)Nc1[c]nccn1 + [H]	108.4
vinyl	C=Cc1cnc(NC(C)=O)cn1	C=Cc1cnc(NC(C)=O)[c]n1 + [H]	108.0

## Deprotonation enthalpy

substituent	molecule	product	deprotonation enthalpy (kcal/mol)
methylsulfinyl	CS(=O)NCC(=O)O	CS(=O)N[CH-]C(=O)O	352.6
cyano	N#CNCC(=O)O	N#CN[CH-]C(=O)O	351.7
4-(trifluoromethyl)phenyl	O=C(O)CNc1ccc(C(F)(F)F)cc1	O=C(O)[CH-]Nc1ccc(C(F)(F)F)cc1	350.8
H	glycine (NCC(=O)O)	N[CH-]C(=O)O	369.8
benzyl	O=C(O)CNCc1ccccc1	O=C(O)[CH-]NCc1ccccc1	364.8
oxiranyl	O=C(O)CNC1CO1	O=C(O)[CH-]NC1CO1	363.8
2-furyl	O=C(O)CNc1ccco1	O=C(O)[CH-]Nc1ccco1	359.5
phenyl	O=C(O)CNc1ccccc1	O=C(O)[CH-]Nc1ccccc1	358.8
hydroxymethyl	O=C(O)CNCO	O=C(O)[CH-]NCO	357.3
2-thienyl	O=C(O)CNc1cccs1	O=C(O)[CH-]Nc1cccs1	357.7
nitro	O=C(O)CN[N+](=O)[O-]	O=C(O)[CH-]N[N+](=O)[O-]	346.2
fluoromethyl	O=C(O)CNCF	O=C(O)[CH-]NCF	364.4
4-methylphenyl	Cc1ccc(NCC(=O)O)cc1	Cc1ccc(N[CH-]C(=O)O)cc1	359.8
dimethylamino	CN(C)NCC(=O)O	CN(C)N[CH-]C(=O)O	363.3
tert-butyl	CC(C)(C)NCC(=O)O	CC(C)(C)N[CH-]C(=O)O	365.1
difluoromethyl	O=C(O)CNC(F)F	O=C(O)[CH-]NC(F)F	359.2
4-cyanophenyl	N#Cc1ccc(NCC(=O)O)cc1	N#Cc1ccc(N[CH-]C(=O)O)cc1	347.1
propargyl	C#CCNCC(=O)O	C#CCN[CH-]C(=O)O	363.3
methylsulfonyl	CS(=O)(=O)NCC(=O)O	CS(=O)(=O)N[CH-]C(=O)O	346.9
propynyl	CC#CNCC(=O)O	CC#CN[CH-]C(=O)O	363.1
4-chlorophenyl	O=C(O)CNc1ccc(Cl)cc1	O=C(O)[CH-]Nc1ccc(Cl)cc1	355.0
carbamoyl	NC(=O)NCC(=O)O	NC(=O)N[CH-]C(=O)O	353.0
formyl	O=CNCC(=O)O	O=CN[CH-]C(=O)O	355.3
cyanomethyl	N#CCNCC(=O)O	N#CCN[CH-]C(=O)O	355.7
isopropyl	CC(C)NCC(=O)O	CC(C)N[CH-]C(=O)O	366.3
ethyl	CCNCC(=O)O	CCN[CH-]C(=O)O	367.7
vinyl	C=CNCC(=O)O	C=CN[CH-]C(=O)O	362.5
mercapto	O=C(O)CNS	O=C(O)[CH-]NS	360.0
methoxymethyl	COCNCC(=O)O	COCN[CH-]C(=O)O	365.1
aminomethyl	NCNCC(=O)O	NCN[CH-]C(=O)O	368.0
methylthio	CSNCC(=O)O	CSN[CH-]C(=O)O	359.0
4-nitrophenyl	O=C(O)CNc1ccc([N+](=O)[O-])cc1	O=C(O)[CH-]Nc1ccc([N+](=O)[O-])cc1	343.0
trifluoromethyl	O=C(O)CNC(F)(F)F	O=C(O)[CH-]NC(F)(F)F	356.0
4-methoxyphenyl	COc1ccc(NCC(=O)O)cc1	COc1ccc(N[CH-]C(=O)O)cc1	360.8
ethynyl	C#CNCC(=O)O	C#CN[CH-]C(=O)O	360.6
4-pyridyl	O=C(O)CNc1ccncc1	O=C(O)[CH-]Nc1ccncc1	352.4
acetamido	CC(=O)NNCC(=O)O	CC(=O)NN[CH-]C(=O)O	354.9
amino	NNCC(=O)O	NN[CH-]C(=O)O	363.9
dihydroxyboryl	O=C(O)CNB(O)O	O=C(O)[CH-]NB(O)O	360.0
cyclobutyl	O=C(O)CNC1CCC1	O=C(O)[CH-]NC1CCC1	366.8

## Proton affinity

substituent	molecule	product	proton affinity (kcal/mol)
benzyl	O=C(CCc1ccccc1)OCBr	O=C(CCc1ccccc1)[OH+]CBr	184.1
hydroxy	O=C(CO)OCBr	O=C(CO)[OH+]CBr	173.0
trifluoromethyl	O=C(CC(F)(F)F)OCBr	O=C(CC(F)(F)F)[OH+]CBr	167.2
fluoro	O=C(CF)OCBr	O=C(CF)[OH+]CBr	168.8
bromo	O=C(CBr)OCBr	O=C(CBr)[OH+]CBr	170.6
methylthio	CSCC(=O)OCBr	CSCC(=O)[OH+]CBr	180.1
methoxy	COCC(=O)OCBr	COCC(=O)[OH+]CBr	180.7
vinyl	C=CCC(=O)OCBr	C=CCC(=O)[OH+]CBr	178.2
chloro	O=C(CCl)OCBr	O=C(CCl)[OH+]CBr	170.0
cyano	N#CCC(=O)OCBr	N#CCC(=O)[OH+]CBr	163.4
cyclopropyl	O=C(CC1CC1)OCBr	O=C(CC1CC1)[OH+]CBr	180.4
methylperoxy	COOCC(=O)OCBr	COOCC(=O)[OH+]CBr	183.4
mercapto	O=C(CS)OCBr	O=C(CS)[OH+]CBr	175.8
ethynyl	C#CCC(=O)OCBr	C#CCC(=O)[OH+]CBr	174.9